## Computed conformers of C#CC[C@H]1NC(=O)[C@H]1CC (gas phase, atoms numbered as in the SMILES, hydrogens last, ±0.4 kJ/mol)

conformer: shape | relative energy (kJ/mol)
1: C2-C3-C4-N5 67°; C6-C8-C9-C10 -75° | 0.00
2: C2-C3-C4-N5 -177°; C6-C8-C9-C10 -75° | 0.96
3: C2-C3-C4-N5 66°; C6-C8-C9-C10 -178° | 1.73
4: C2-C3-C4-N5 172°; C6-C8-C9-C10 -176° | 5.41
5: C2-C3-C4-N5 -38°; C6-C8-C9-C10 -73° | 6.37